# Vibrations of C=C/C=C(\C(=O)CC)c1ccc(N)cc1, C13H15NO (computed, gas phase, harmonic)

Vibrational wavenumbers, cm⁻¹: 20, 44, 56, 65, 91, 135, 154, 180, 207, 228, 278, 289, 294, 318, 349, 362, 414, 418, 473, 517, 585, 601, 621, 627, 660, 674, 736, 743, 814, 831, 834, 846, 919, 934, 937, 956, 964, 975, 1011, 1024, 1034, 1071, 1090, 1095, 1145, 1146, 1200, 1211, 1279, 1287, 1307, 1311, 1324, 1351, 1357, 1392, 1420, 1451, 1462, 1470, 1500, 1507, 1556, 1618, 1628, 1655, 1671, 1676, 1742, 3031, 3054, 3082, 3130, 3136, 3139, 3146, 3164, 3170, 3182, 3190, 3199, 3243, 3570, 3674
Zero-point energy: 6.773 eV
Entropy at 298.15 K (vibrations below 60 cm^-1 counted as 60): 519.2 J/(mol K)
Rotational constants (GHz): 0.863, 0.361, 0.276